Conformers (computed, gas phase, atoms numbered as in the SMILES, hydrogens last, from a machine-learned potential, ±0.004 eV)

C#C/C=C/C=N\C(N)=O

conformer	shape	ΔE (eV)
1	C3-C4-C5-N6 -178°; C5-N6-C7-N8 128°; N6-C7-N8-H14 169°	0.000
2	C3-C4-C5-N6 -33°; C5-N6-C7-N8 -103°; N6-C7-N8-H14 -14°	0.156

C#C/C=C\C=N/C(N)=O

conformer	shape	ΔE (eV)
1	C3-C4-C5-N6 177°; C5-N6-C7-N8 -125°; N6-C7-N8-H14 -168°	0.000
2	C3-C4-C5-N6 74°; C5-N6-C7-N8 -126°; N6-C7-N8-H14 171°	0.254